Isomers (computed, isolated molecules, 298.15 K)

C7H12N2O2 (±0.2 kcal/mol)

isomer: ΔH relative to the lowest isomer listed (kcal/mol)
- CC(C)(C)/N=C\C=C/[N+](=O)[O-]: 9.7
- CC(C)(C)/N=C\C=C\[N+](=O)[O-]: 5.5
- CC(C)(C)/N=C/C=C\[N+](=O)[O-]: 1.9
- CC(C)(C)/N=C/C=C/[N+](=O)[O-]: 0.0

C15H13N3O4 (±0.9 kcal/mol)

- C#Cc1ccc2cc([C@H](N)C(=O)OC)c(C[N+](=O)[O-])cc2n1: 42.0
- O=C(O[C@H]1C[C@H](C#Cc2ccccc2)CCO1)c1nnno1: 37.7
- O=C[C@H](CO)c1cc(/C=N/c2cccnc2)ccc1[N+](=O)[O-]: 36.4
- Nc1cccc(OC(=O)[C@H]2Cc3cccc([N+](=O)[O-])c3N2)c1: 0.0

C3H3ClS (±0.2 kcal/mol)

- SCC#CCl: 7.5
- SC=C=CCl: 0.0